Distorted molecules: calculated positions (Å) and forces (eV/Å, ±0.009); atoms in the order of the SMILES, hydrogens last

CO[C@@](O)(Br)CCN

Energy above the relaxed shape: 0.344 eV

atom,x (Å),y (Å),z (Å),Fx (eV/Å),Fy (eV/Å),Fz (eV/Å)
C1,-2.064,-1.842,0.967,-1.445,1.923,0.525
O2,-1.749,-0.529,0.461,0.418,-0.753,-0.088
C3,-0.477,-0.407,0.013,-0.537,1.648,-1.072
O4,0.423,-0.952,0.810,1.271,-0.133,0.638
Br5,-0.374,-1.416,-1.832,-0.033,-0.054,-0.064
C6,-0.245,1.099,-0.334,0.255,-1.808,-1.799
C7,1.162,1.386,-0.927,-1.740,-1.739,0.145
N8,2.158,0.960,0.012,1.558,-1.871,-1.123
H9,-3.107,-1.721,1.242,0.015,-0.280,0.178
H10,-1.477,-2.075,1.812,0.672,-0.190,0.921
H11,-1.986,-2.592,0.247,0.336,-1.004,-1.434
H12,1.291,-0.480,0.629,-0.543,-0.259,0.059
H13,-1.035,1.383,-1.040,0.271,-0.020,0.175
H14,-0.424,1.581,0.580,-0.025,1.005,1.345
H15,1.212,2.403,-1.146,0.165,1.822,-0.577
H16,1.284,0.789,-1.850,-0.130,0.410,0.476
H17,2.328,1.573,0.745,-0.070,1.462,1.533
H18,3.065,0.869,-0.452,-0.439,-0.159,0.162

C=C(/C=C\CN)S(C)(=O)=O

Energy above the relaxed shape: 4.712 eV

atom,x (Å),y (Å),z (Å),Fx (eV/Å),Fy (eV/Å),Fz (eV/Å)
C1,2.095,1.277,-0.227,1.829,-7.524,-1.762
C2,0.985,0.662,0.153,4.518,-3.691,-1.762
C3,-0.124,1.010,0.888,2.250,0.705,2.893
C4,-1.228,1.185,0.342,-10.429,2.462,-3.963
C5,-1.632,1.002,-1.162,0.246,-2.586,0.730
N6,-2.792,-0.098,-1.201,5.398,-0.861,4.986
S7,1.186,-1.154,-0.128,-3.477,3.894,11.363
C8,1.033,-1.943,1.589,2.555,4.540,1.591
O9,0.087,-1.669,-0.656,-8.980,-3.028,-5.794
O10,2.377,-1.521,-0.525,11.194,-2.204,-4.598
H11,2.173,2.202,-0.219,0.480,8.670,0.536
H12,3.072,0.817,-0.737,-2.688,0.290,1.271
H13,-0.025,1.204,1.915,0.298,0.072,1.285
H14,-2.275,1.571,0.845,3.035,-1.148,-0.466
H15,-2.069,1.823,-1.688,-0.047,1.038,0.367
H16,-0.738,0.668,-1.752,-0.779,0.165,0.412
H17,-2.124,-0.989,-1.067,-2.199,2.076,0.018
H18,-2.961,-0.183,-2.112,-1.283,-0.231,-4.821
H19,1.012,-3.002,1.580,0.125,-0.862,-0.494
H20,1.976,-1.498,2.214,-1.973,-1.464,-1.375
H21,0.180,-1.519,2.134,-0.074,-0.316,-0.416

FC(F)(F)c1ccc(-c2cccs2)[nH]1

Energy above the relaxed shape: 1.384 eV

atom,x (Å),y (Å),z (Å),Fx (eV/Å),Fy (eV/Å),Fz (eV/Å)
F1,-1.796,1.228,3.944,1.243,0.227,-1.807
C2,-0.717,1.681,2.854,-5.729,-1.236,6.596
F3,-1.098,2.913,2.809,0.986,1.465,-1.194
F4,0.324,1.505,3.591,2.086,0.463,-0.726
C5,-0.989,0.786,1.807,1.203,-0.476,-2.113
C6,-2.068,0.160,1.231,-0.258,0.132,0.079
C7,-1.610,-0.416,0.024,-0.004,0.076,0.197
C8,-0.264,-0.123,-0.101,0.254,0.023,-0.029
C9,0.680,-0.492,-1.136,0.017,-0.035,-0.039
C10,0.444,-1.253,-2.253,0.022,0.015,0.008
C11,1.600,-1.421,-3.060,-0.002,-0.007,-0.008
C12,2.696,-0.789,-2.549,-0.018,-0.007,-0.005
S13,2.327,0.018,-1.085,-0.011,0.003,0.012
N14,0.095,0.618,0.992,0.134,-0.626,-0.980
H15,-3.063,0.127,1.637,0.042,0.038,0.013
H16,-2.194,-0.984,-0.679,0.002,-0.015,0.045
H17,-0.521,-1.675,-2.484,-0.004,-0.010,0.002
H18,1.617,-1.988,-3.978,0.000,0.008,0.008
H19,3.695,-0.752,-2.947,-0.003,0.004,0.001
H20,1.025,0.932,1.208,0.040,-0.040,-0.063